Computed geometry (gas phase, Å, at the energy minimum)

C[C@@]1(OC(=O)c2cnccn2)C[C@H]2SCC[C@@]2(C(F)F)N1, C13H15F2N3O2S:

36
C13H15F2N3O2S
C 0.5405 -0.1862 2.8386
C 0.6288 0.1415 1.3659
O -0.7387 0.4819 0.8604
C -1.6304 -0.4954 0.7783
O -1.4808 -1.6300 1.1736
C -2.8918 -0.0593 0.0979
C -4.0536 -0.8012 0.3009
N -5.2056 -0.4767 -0.2851
C -5.1680 0.5846 -1.0911
C -4.0019 1.3130 -1.3072
N -2.8542 1.0031 -0.7075
C 1.4438 1.3786 1.0344
C 1.8731 1.1852 -0.4284
S 3.6111 1.5880 -0.7539
C 4.1043 -0.1268 -0.4456
C 3.0240 -0.9521 -1.1257
C 1.6862 -0.3362 -0.7069
C 0.6210 -0.5447 -1.7744
F 1.0475 -0.0669 -2.9717
F 0.3964 -1.8802 -1.9341
N 1.2587 -0.8638 0.5867
H 1.5487 -0.2825 3.2349
H 0.0288 0.6184 3.3639
H 0.0038 -1.1157 3.0010
H -4.0399 -1.6658 0.9491
H -6.0909 0.8618 -1.5821
H -3.9935 2.1619 -1.9771
H 0.8724 2.2900 1.1896
H 2.3196 1.3976 1.6811
H 1.2623 1.7834 -1.1015
H 4.1374 -0.3239 0.6257
H 5.0931 -0.2869 -0.8679
H 3.1431 -0.8828 -2.2056
H 3.0603 -2.0006 -0.8314
H -0.3277 -0.0628 -1.5421
H 0.7718 -1.7488 0.5573

Rotational constants (GHz): 0.561, 0.183, 0.169

C[C@@]1(OC(=O)n2cccc2)CC[C@H](C#N)C1, C12H14N2O2:

30
C12H14N2O2
C 2.0005 1.2221 1.5064
C 1.2321 0.9889 0.2256
O 0.3425 -0.1621 0.3484
C -0.6824 -0.1007 1.2044
O -0.9269 0.7979 1.9668
N -1.4579 -1.2467 1.1024
C -2.5405 -1.5001 1.9313
C -3.0764 -2.6945 1.5583
C -2.3040 -3.1938 0.4590
C -1.3179 -2.2922 0.1972
C 0.4567 2.1789 -0.3293
C 0.0779 1.7509 -1.7504
C 1.2113 0.7799 -2.1991
C 0.6760 -0.5008 -2.6602
N 0.2509 -1.5196 -3.0063
C 2.1119 0.6005 -0.9550
H 2.7361 2.0090 1.3435
H 1.3368 1.5214 2.3114
H 2.5268 0.3136 1.7968
H -2.8020 -0.7954 2.6980
H -3.9280 -3.1678 2.0141
H -2.4670 -4.1104 -0.0798
H -0.5515 -2.2727 -0.5550
H -0.3966 2.4471 0.2860
H 1.1403 3.0296 -0.3504
H -0.0111 2.5949 -2.4297
H -0.8759 1.2280 -1.7506
H 1.7836 1.2010 -3.0239
H 2.5090 -0.4069 -0.8551
H 2.9458 1.2999 -1.0050

Rotational constants (GHz): 0.849, 0.434, 0.330

CC(C)(C)[C@@H](O[C@@]1(C)CCCCNC1)C(=O)n1ncnn1, C14H25N5O2:

46
C14H25N5O2
C -2.6469 1.7078 -1.0912
C -1.8366 1.8621 0.1941
C -0.9599 3.1083 0.1014
C -2.7953 1.9904 1.3782
C -0.9672 0.5879 0.3447
O -0.0054 0.5780 -0.6746
C 0.4304 -0.7057 -1.1809
C -0.7320 -1.4510 -1.8252
C 1.4642 -0.3027 -2.2342
C 2.5575 -1.3266 -2.5389
C 3.7349 -1.2397 -1.5687
C 3.4434 -1.7317 -0.1528
N 2.2758 -1.1841 0.5192
C 1.0081 -1.5725 -0.0579
C -0.2601 0.5924 1.6959
O 0.7589 1.1547 1.9529
N -0.9407 -0.1367 2.7472
N -0.6263 -0.0199 4.0343
C -1.4712 -0.8675 4.5826
N -2.2691 -1.4878 3.6725
N -1.9233 -1.0134 2.5151
H -1.9900 1.6071 -1.9533
H -3.2971 0.8325 -1.0421
H -3.2739 2.5876 -1.2377
H -0.3637 3.2505 1.0019
H -1.5972 3.9840 -0.0263
H -0.2832 3.0437 -0.7478
H -3.3952 1.0891 1.5100
H -2.2675 2.1948 2.3116
H -3.4730 2.8252 1.2005
H -1.6282 -0.2778 0.2992
H -1.2864 -0.7837 -2.4835
H -0.3446 -2.2790 -2.4197
H -1.4172 -1.8709 -1.0876
H 0.9190 -0.0456 -3.1444
H 1.9360 0.6182 -1.8882
H 2.1499 -2.3422 -2.5560
H 2.9303 -1.1364 -3.5461
H 4.5773 -1.8173 -1.9583
H 4.0644 -0.1975 -1.5256
H 3.3136 -2.8174 -0.1728
H 4.3130 -1.5360 0.4762
H 2.3358 -0.1825 0.6481
H 0.2477 -1.6496 0.7275
H 1.1157 -2.5902 -0.4390
H -1.5245 -1.0490 5.6397

Rotational constants (GHz): 0.446, 0.244, 0.193

CC1(O[C@@H](CN)[C@@H](c2cn[nH]c2)[C@H](O)OC#N)CCOCC1, C14H22N4O4:

44
C14H22N4O4
C 2.0681 -0.7331 1.5439
C 0.5784 -0.4114 1.5601
O -0.1011 -1.0888 0.4855
C 0.3005 -0.8168 -0.8472
C 1.0898 -2.0407 -1.3178
N 1.7820 -1.8130 -2.5907
C -0.9962 -0.5413 -1.6496
C -1.8575 0.4749 -0.9593
C -2.8364 0.2177 0.0238
N -3.4085 1.3296 0.4687
N -2.8004 2.3068 -0.2233
C -1.8725 1.8489 -1.0932
C -0.8163 -0.1487 -3.1175
O -0.3760 -1.0918 -3.9804
O 0.1494 1.0022 -3.0747
C 0.2454 1.6454 -4.1878
N 0.3521 2.2689 -5.1614
C 0.3252 1.0975 1.5231
C 0.7002 1.7577 2.8442
O -0.0035 1.1865 3.9285
C 0.2937 -0.1901 4.0590
C -0.0948 -0.9661 2.8102
H 2.5790 -0.2566 2.3781
H 2.2227 -1.8085 1.6238
H 2.5410 -0.3734 0.6294
H 0.9340 0.0741 -0.8926
H 0.3938 -2.8703 -1.4496
H 1.7743 -2.3145 -0.5164
H 2.4400 -1.0478 -2.5065
H 2.3134 -2.6319 -2.8543
H -1.5527 -1.4823 -1.6751
H -3.1315 -0.7364 0.4268
H -3.0857 3.2569 -0.0775
H -1.3033 2.5181 -1.7128
H -1.7480 0.2606 -3.5032
H 0.4788 -1.4479 -3.6235
H 0.8805 1.5745 0.7113
H -0.7380 1.2606 1.3496
H 1.7799 1.6919 3.0279
H 0.4287 2.8109 2.8263
H -0.2727 -0.5447 4.9169
H 1.3604 -0.3174 4.2834
H 0.1569 -2.0221 2.9268
H -1.1733 -0.8882 2.6673

Rotational constants (GHz): 0.421, 0.207, 0.170

CC1(O[C@@H](CN)[C@H](c2cn[nH]c2)[C@H](O)OC#N)CCOCC1, C14H22N4O4:

44
C14H22N4O4
C -0.9152 2.5556 1.2429
C 0.2038 1.8003 0.5337
O -0.3899 0.7953 -0.3156
C -0.5612 -0.5378 0.1434
C -1.7634 -0.6930 1.0652
N -2.9795 -0.2656 0.3849
C -0.7197 -1.3767 -1.1290
C -0.8010 -2.8409 -0.8292
C 0.1739 -3.7009 -0.2661
N -0.2825 -4.9399 -0.1218
N -1.5427 -4.8851 -0.5828
C -1.8966 -3.6581 -1.0187
C 0.3746 -1.0647 -2.1370
O 0.3550 -1.8571 -3.2523
O 1.6563 -1.2487 -1.4111
C 2.6525 -0.6465 -1.9650
N 3.5609 -0.0911 -2.4279
C 0.9482 2.7157 -0.4371
C 1.8123 3.7361 0.2869
O 2.7334 3.1053 1.1568
C 2.0666 2.3378 2.1350
C 1.2289 1.2278 1.5096
H -1.4342 1.9193 1.9576
H -1.6324 2.9088 0.5023
H -0.5377 3.4215 1.7834
H 0.3288 -0.8814 0.6733
H -1.8583 -1.7482 1.3253
H -1.5594 -0.1518 1.9951
H -2.8870 0.7042 0.1098
H -3.7745 -0.3265 1.0051
H -1.6513 -1.0715 -1.6073
H 1.1829 -3.4671 0.0274
H -2.0973 -5.7205 -0.5800
H -2.8774 -3.4437 -1.4056
H 0.3501 -0.0291 -2.4567
H 0.1757 -2.7631 -2.9724
H 1.5942 2.0962 -1.0614
H 0.2311 3.2210 -1.0875
H 1.1956 4.4440 0.8545
H 2.4058 4.3035 -0.4257
H 2.8408 1.9099 2.7678
H 1.4415 2.9887 2.7591
H 1.9031 0.5624 0.9662
H 0.7454 0.6554 2.3048

Rotational constants (GHz): 0.449, 0.194, 0.161

C[C@@]1(OC(F)(F)F)C[C@@H](NCc2nnns2)[C@@H]2OCN[C@H]21, C10H14F3N5O2S:

35
C10H14F3N5O2S
C 0.0437 -2.6076 -1.4100
C -0.4037 -1.7349 -0.2575
O -1.1920 -2.4877 0.7116
C -2.2863 -3.1429 0.3165
F -3.0631 -2.4229 -0.5081
F -2.0172 -4.2875 -0.3210
F -2.9981 -3.4435 1.3910
C 0.7824 -1.1694 0.5869
C 0.7589 0.3811 0.4891
N 2.0915 0.9412 0.6151
C 2.1034 2.4002 0.6053
C 1.8075 2.9166 1.9769
N 1.3489 4.1119 2.2332
N 1.2079 4.3090 3.5724
N 1.5294 3.3202 4.3145
S 2.0578 2.0176 3.3964
C 0.0364 0.5176 -0.8334
O -0.6061 1.6906 -1.2750
C -1.4651 1.1636 -2.2971
N -1.8356 -0.2233 -1.9101
C -1.1093 -0.4436 -0.6721
H 0.5787 -3.4782 -1.0354
H -0.7989 -2.9301 -2.0151
H 0.7110 -2.0364 -2.0530
H 1.7269 -1.5349 0.1802
H 0.7141 -1.5110 1.6158
H 0.1409 0.8051 1.2840
H 2.6839 0.5852 -0.1238
H 3.1019 2.7374 0.3267
H 1.3908 2.8484 -0.0930
H 0.7109 0.1588 -1.6285
H -2.3286 1.8175 -2.3888
H -0.9118 1.1412 -3.2380
H -2.8311 -0.2924 -1.7612
H -1.6800 -0.1170 0.2056

Rotational constants (GHz): 0.517, 0.143, 0.129